Proton affinities (calculated, isolated molecules, 298.15 K, from a machine-learned potential, ±0.03 eV)

N#Cc1ccc(C(N)Cc2ccc(N)cc2)cc1:

ion formed: atom, proton affinity (eV)
- N#Cc1ccc(C([NH3+])Cc2ccc(N)cc2)cc1: N, 9.636
- N#Cc1ccc(C(N)Cc2ccc([NH3+])cc2)cc1: N, 9.177
- [NH+]#Cc1ccc(C(N)Cc2ccc(N)cc2)cc1: N, 8.734

N#Cc1ccc(C(N)Cc2ccccc2)cc1:

- N#Cc1ccc(C([NH3+])Cc2ccccc2)cc1: N, 9.486
- [NH+]#Cc1ccc(C(N)Cc2ccccc2)cc1: N, 8.664

N#Cc1ccc(CC(N)C(N)=O)cc1:

- N#Cc1ccc(CC([NH3+])C(N)=O)cc1: N, 9.416
- N#Cc1ccc(CC(N)C(N)=[OH+])cc1: O, 9.289
- [NH+]#Cc1ccc(CC(N)C(N)=O)cc1: N, 8.613